# Conformers, calculated (isolated molecules, atoms numbered as in the SMILES, hydrogens last, from a machine-learned potential, ±0.4 kJ/mol)

## O=C(c1nccnc1NO)C1(C#C[C@H]2C[C@H]2CO)CCC1

conformer: shape, relative energy (kJ/mol)
1: O1-C2-C3-N4 179°; N7-C8-N9-O10 -13°; C8-N9-O10-H25 11°; O1-C2-C11-C12 -120°; C15-C16-C17-O18 143°; hydrogen bond N9-H···O1 1.97 Å; hydrogen bond O10-H···N7 1.95 Å; hydrogen bond O18-H···N4 2.16 Å, 0.0
2: O1-C2-C3-N4 -170°; N7-C8-N9-O10 13°; C8-N9-O10-H25 -11°; O1-C2-C11-C12 -115°; C15-C16-C17-O18 147°; hydrogen bond N9-H···O1 2.00 Å; hydrogen bond O10-H···N7 1.95 Å, 5.5
3: O1-C2-C3-N4 -172°; N7-C8-N9-O10 13°; C8-N9-O10-H25 -10°; O1-C2-C11-C12 -118°; C15-C16-C17-O18 -85°; hydrogen bond N9-H···O1 1.99 Å; hydrogen bond O10-H···N7 1.95 Å, 15.1
4: O1-C2-C3-N4 -178°; N7-C8-N9-O10 -15°; C8-N9-O10-H25 12°; O1-C2-C11-C12 -118°; C15-C16-C17-O18 163°; hydrogen bond N9-H···O1 1.98 Å; hydrogen bond O10-H···N7 1.95 Å, 20.7

## O=C(c1nccnc1NO)C1(C#C[C@H]2C[C@@H]2CO)CCC1

1: O1-C2-C3-N4 -172°; N7-C8-N9-O10 13°; C8-N9-O10-H25 -10°; O1-C2-C11-C12 -115°; C15-C16-C17-O18 -153°; hydrogen bond N9-H···O1 1.99 Å; hydrogen bond O10-H···N7 1.95 Å, 0.0
2: O1-C2-C3-N4 -172°; N7-C8-N9-O10 13°; C8-N9-O10-H25 -10°; O1-C2-C11-C12 -114°; C15-C16-C17-O18 -153°; hydrogen bond N9-H···O1 1.99 Å; hydrogen bond O10-H···N7 1.96 Å, 0.1
3: O1-C2-C3-N4 -178°; N7-C8-N9-O10 -14°; C8-N9-O10-H25 11°; O1-C2-C11-C12 -117°; C15-C16-C17-O18 -154°; hydrogen bond N9-H···O1 1.98 Å; hydrogen bond O10-H···N7 1.96 Å, 1.8
4: O1-C2-C3-N4 -170°; N7-C8-N9-O10 13°; C8-N9-O10-H25 -9°; O1-C2-C11-C12 -122°; C15-C16-C17-O18 84°; hydrogen bond N9-H···O1 1.99 Å; hydrogen bond O10-H···N7 1.95 Å, 2.3
5: O1-C2-C3-N4 -179°; N7-C8-N9-O10 -13°; C8-N9-O10-H25 10°; O1-C2-C11-C12 -113°; C15-C16-C17-O18 -145°; hydrogen bond N9-H···O1 1.98 Å; hydrogen bond O10-H···N7 1.96 Å, 2.9

## O=C(c1ncco1)[C@H]1CCSc2ccccc2C1

1: O1-C2-C3-N4 167°; O1-C2-C8-C9 -7°, 0.0
2: O1-C2-C3-N4 174°; O1-C2-C8-C9 -17°, 8.3
3: O1-C2-C3-N4 176°; O1-C2-C8-C9 -19°, 9.5
4: O1-C2-C3-N4 -175°; O1-C2-C8-C9 -107°, 9.8

## O=C(c1nccs1)[C@H]1CC[C@H]2CSC[C@H]2C1

1: O1-C2-C3-N4 178°; O1-C2-C8-C9 -22°; C2 on C8 equatorial; C12 on C11 axial; C14 on C15 equatorial, 0.0
2: O1-C2-C3-N4 -178°; O1-C2-C8-C9 -98°; C2 on C8 equatorial; C12 on C11 axial; C14 on C15 equatorial, 0.9
3: O1-C2-C3-N4 -180°; O1-C2-C8-C9 117°; C2 on C8 equatorial; C12 on C11 axial; C14 on C15 equatorial, 5.1
4: O1-C2-C3-N4 170°; O1-C2-C8-C9 -6°; C2 on C8 axial; C12 on C11 equatorial; C14 on C15 axial, 8.1
5: O1-C2-C3-N4 169°; O1-C2-C8-C9 -4°; C2 on C8 axial; C12 on C11 equatorial; C14 on C15 axial, 8.2

## O=C(c1nccs1)[C@H]1CC[C@@H]2CSC[C@@H]2C1

1: O1-C2-C3-N4 178°; O1-C2-C8-C9 -24°; C2 on C8 equatorial; C12 on C11 equatorial; C14 on C15 axial, 0.0
2: O1-C2-C3-N4 -178°; O1-C2-C8-C9 -98°; C2 on C8 equatorial; C12 on C11 equatorial; C14 on C15 axial, 0.4
3: O1-C2-C3-N4 179°; O1-C2-C8-C9 118°; C2 on C8 equatorial; C12 on C11 equatorial; C14 on C15 axial, 7.6
4: O1-C2-C3-N4 -9°; O1-C2-C8-C9 -29°; C2 on C8 equatorial; C12 on C11 equatorial; C14 on C15 axial, 22.5
5: O1-C2-C3-N4 -177°; O1-C2-C8-C9 -102°, 22.5

## O=C(c1ncn[nH]1)[C@H](c1cccc(/C=N/O)c1)C(F)(F)F

1: O1-C2-C3-N4 176°; O1-C2-C8-C9 91°; C2-C8-C9-C10 124°; C12-C13-C14-N15 -1°; C14-N15-O16-H29 -180°, 0.0
2: O1-C2-C3-N4 176°; O1-C2-C8-C9 94°; C2-C8-C9-C10 -54°; C12-C13-C14-N15 -1°; C14-N15-O16-H29 180°, 0.3
3: O1-C2-C3-N4 176°; O1-C2-C8-C9 92°; C2-C8-C9-C10 -53°; C12-C13-C14-N15 -178°; C14-N15-O16-H29 -180°, 0.5
4: O1-C2-C3-N4 175°; O1-C2-C8-C9 96°; C2-C8-C9-C10 129°; C12-C13-C14-N15 -179°; C14-N15-O16-H29 179°, 0.8